Conformers, computed (isolated molecules, atoms numbered as in the SMILES, hydrogens last, ±0.4 kJ/mol):

CS/C=C(/C1CC1)C(C)(C)C

conformer	shape	ΔE (kJ/mol)
1	C1-S2-C3-C4 -161°; C3-C4-C5-C6 -98°; C3-C4-C8-C9 -172°	0.00
2	C1-S2-C3-C4 -174°; C3-C4-C5-C6 27°; C3-C4-C8-C9 179°	0.91
3	C1-S2-C3-C4 164°; C3-C4-C5-C6 -25°; C3-C4-C8-C9 -61°	1.02

CS/C=C(\C1CC1)C(C)(C)C

conformer	shape	ΔE (kJ/mol)
1	C1-S2-C3-C4 -174°; C3-C4-C5-C6 -45°; C3-C4-C8-C9 -123°	0.00
2	C1-S2-C3-C4 -48°; C3-C4-C5-C6 -112°; C3-C4-C8-C9 -121°	9.96

CS/C=C(/CCl)C1CC1

conformer	shape	ΔE (kJ/mol)
1	C1-S2-C3-C4 165°; C3-C4-C5-Cl6 -108°; C3-C4-C7-C8 107°	0.00
2	C1-S2-C3-C4 178°; C3-C4-C5-Cl6 113°; C3-C4-C7-C8 55°	0.37
3	C1-S2-C3-C4 -177°; C3-C4-C5-Cl6 97°; C3-C4-C7-C8 -138°	3.43

CS/C=C(/Cc1ccccc1)C1CC1

conformer	shape	ΔE (kJ/mol)
1	C1-S2-C3-C4 -178°; C3-C4-C5-C6 -117°; C4-C5-C6-C7 72°; C3-C4-C12-C13 -53°	0.00
2	C1-S2-C3-C4 -179°; C3-C4-C5-C6 120°; C4-C5-C6-C7 -67°; C3-C4-C12-C13 57°	0.00
3	C1-S2-C3-C4 -179°; C3-C4-C5-C6 1°; C4-C5-C6-C7 -91°; C3-C4-C12-C13 -126°	0.44
4	C1-S2-C3-C4 178°; C3-C4-C5-C6 -112°; C4-C5-C6-C7 -118°; C3-C4-C12-C13 48°	2.46
5	C1-S2-C3-C4 -179°; C3-C4-C5-C6 -106°; C4-C5-C6-C7 -134°; C3-C4-C12-C13 135°	2.61

CS/C=C(/SC)C1CC1

conformer	shape	ΔE (kJ/mol)
1	C1-S2-C3-C4 -165°; C3-C4-S5-C6 -110°; C3-C4-C7-C8 180°	0.00
2	C1-S2-C3-C4 -174°; C3-C4-S5-C6 -128°; C3-C4-C7-C8 -148°	0.43
3	C1-S2-C3-C4 -167°; C3-C4-S5-C6 112°; C3-C4-C7-C8 171°	7.27

CS/C=C(\SC)C1CC1

conformer	shape	ΔE (kJ/mol)
1	C1-S2-C3-C4 -175°; C3-C4-S5-C6 141°; C3-C4-C7-C8 -23°	0.00
2	C1-S2-C3-C4 177°; C3-C4-S5-C6 -150°; C3-C4-C7-C8 -35°	1.35
3	C1-S2-C3-C4 179°; C3-C4-S5-C6 -73°; C3-C4-C7-C8 -95°	3.87